# Computed molecules in contact (gas phase, best geometry found, against the relaxed molecules far apart, from a machine-learned potential, ±0.004 eV)

pair	energy gained on contact (eV)	closest contact
N/C=C/B(O)O with C	0.060	H···H 2.24 Å
O=CC/C=C/S with C	0.064	H···H 2.86 Å
CCCCBr with CS	0.166	H···H 2.46 Å
CC(C)=O with NN	0.254	O···H 2.18 Å
O=C[C@@H](Br)C[SiH3] with CC(C)=O	0.322	H···O 2.51 Å
[Cl-] with ClC(Cl)Cl	0.781	Cl···H 2.09 Å